Torsional profiles of N/N=C/C=O, calculated (gas phase, the rest relaxed at each angle, atoms numbered as in the SMILES, hydrogens last, ±0.4 kJ/mol):

N2-C3-C4-O5 angle (degrees)  relative energy (kJ/mol)
-165                         2
-150                         7
-135                         15
-120                         26
-105                         36
-90                          42
-75                          41
-60                          36
-45                          31
-30                          27
-15                          24
0                            23
15                           24
30                           27
45                           31
60                           36
75                           41
90                           42
105                          36
120                          26
135                          15
150                          7
165                          2
180                          0